Calculated reaction energies (isolated molecules, 298.15 K, from a machine-learned potential, ±3 kJ/mol):

| reaction | heat of reaction (kJ/mol) | ΔG (kJ/mol) |
| --- | --- | --- |
| C=Cc1cccc(CF)c1 + O -> CC(O)c1cccc(CF)c1 | -41 | 6 |